## Conformers, computed (isolated molecules, atoms numbered as in the SMILES, hydrogens last, ±0.4 kJ/mol)

### CC(=O)Nc1cccc(CCC#N)c1

conformer	shape	relative energy (kJ/mol)
1	C1-C2-N4-C5 -178°; C2-N4-C5-C6 -5°; C8-C9-C10-C11 -96°; C9-C10-C11-C12 -66°	0.0
2	C1-C2-N4-C5 177°; C2-N4-C5-C6 -173°; C8-C9-C10-C11 98°; C9-C10-C11-C12 -178°	1.3
3	C1-C2-N4-C5 -177°; C2-N4-C5-C6 -3°; C8-C9-C10-C11 84°; C9-C10-C11-C12 180°	3.4
4	C1-C2-N4-C5 -176°; C2-N4-C5-C6 166°; C8-C9-C10-C11 76°; C9-C10-C11-C12 61°	4.4
5	C1-C2-N4-C5 -177°; C2-N4-C5-C6 -1°; C8-C9-C10-C11 86°; C9-C10-C11-C12 -67°	5.0

### NS(=O)(=O)c1nscc1CS[C@@H]1C[C@@H](Br)[C@@H](C(F)F)O1

conformer	shape	relative energy (kJ/mol)
1	H21-N1-S2-O3 -49°; N1-S2-C5-N6 4°; C8-C9-C10-S11 39°; C9-C10-S11-C12 66°; C10-S11-C12-C13 54°	0.0
2	H21-N1-S2-O3 -53°; N1-S2-C5-N6 -31°; C8-C9-C10-S11 -104°; C9-C10-S11-C12 54°; C10-S11-C12-C13 174°	8.5
3	H21-N1-S2-O3 178°; N1-S2-C5-N6 -6°; C8-C9-C10-S11 87°; C9-C10-S11-C12 -99°; C10-S11-C12-C13 177°	8.5
4	H21-N1-S2-O3 -47°; N1-S2-C5-N6 10°; C8-C9-C10-S11 41°; C9-C10-S11-C12 66°; C10-S11-C12-C13 55°	15.9
5	H21-N1-S2-O3 -144°; N1-S2-C5-N6 106°; C8-C9-C10-S11 -83°; C9-C10-S11-C12 -142°; C10-S11-C12-C13 -163°; hydrogen bond N1-H···O20 2.08 Å	17.6

### NS(=O)(=O)c1nscc1CS[C@@H]1C[C@@H](Br)[C@H](C(F)F)O1

conformer	shape	relative energy (kJ/mol)
1	H21-N1-S2-O3 179°; N1-S2-C5-N6 -109°; C8-C9-C10-S11 87°; C9-C10-S11-C12 146°; C10-S11-C12-C13 58°; hydrogen bond N1-H···O20 2.07 Å	0.0
2	H21-N1-S2-O3 -178°; N1-S2-C5-N6 -4°; C8-C9-C10-S11 24°; C9-C10-S11-C12 79°; C10-S11-C12-C13 56°	6.6
3	H21-N1-S2-O3 -50°; N1-S2-C5-N6 7°; C8-C9-C10-S11 -61°; C9-C10-S11-C12 -62°; C10-S11-C12-C13 -172°	6.9
4	H21-N1-S2-O3 -12°; N1-S2-C5-N6 93°; C8-C9-C10-S11 -106°; C9-C10-S11-C12 -167°; C10-S11-C12-C13 173°	9.6
5	H21-N1-S2-O3 -178°; N1-S2-C5-N6 2°; C8-C9-C10-S11 -59°; C9-C10-S11-C12 -61°; C10-S11-C12-C13 -170°	11.9